# Heats of reaction (computed, gas phase, 298.15 K, from a machine-learned potential, ±0.02 eV)

reaction	ΔH (eV)
OCc1nnon1 + chlorine, ClCl ⇌ OC(Cl)c1nnon1 + hydrogen chloride, Cl	-1.282
OCc1nnon1 ⇌ O=Cc1nnon1 + hydrogen, [H][H]	0.960
OCc1nnon1 + methane, C ⇌ methanol, CO + Cc1nnon1	0.072